Bond dissociation enthalpy by substituent (calculated, isolated molecules, 298.15 K, from a machine-learned potential, ±0.5 kcal/mol)

substituent: molecule; product; bond dissociation enthalpy (kcal/mol)
aminomethyl: CC(C)c1ccc(CN)cc1; CC(C)c1c[c]c(CN)cc1 + [H]; 112.2
H: isopropylbenzene (CC(C)c1ccccc1); CC(C)c1c[c]ccc1 + [H]; 112.3
phenyl: CC(C)c1ccc(-c2ccccc2)cc1; CC(C)c1c[c]c(-c2ccccc2)cc1 + [H]; 112.3
hydroxymethyl: CC(C)c1ccc(CO)cc1; CC(C)c1c[c]c(CO)cc1 + [H]; 112.6
formyl: CC(C)c1ccc(C=O)cc1; CC(C)c1c[c]c(C=O)cc1 + [H]; 113.1
fluoro: CC(C)c1ccc(F)cc1; CC(C)c1c[c]c(F)cc1 + [H]; 114.9